## Deprotonation enthalpies, calculated (isolated molecules, 298.15 K, from a machine-learned potential, ±2 kJ/mol)

### CS(=O)(=O)C1CCNC1

ion formed              atom  deprotonation enthalpy (kJ/mol)
[CH2-]S(=O)(=O)C1CCNC1  C     1526
CS(=O)(=O)[C-]1CCNC1    C     1543
CS(=O)(=O)C1CC[N-]C1    N     1559

### CC(=O)Oc1cccc(NCN)c1

ion formed                 atom  deprotonation enthalpy (kJ/mol)
CC(=O)Oc1cccc([N-]CN)c1    N     1500
[CH2-]C(=O)Oc1cccc(NCN)c1  C     1508
CC(=O)Oc1cccc(NC[NH-])c1   N     1597

### N#CC(CB(O)O)C(F)F

ion formed            atom  deprotonation enthalpy (kJ/mol)
N#CC(CB([O-])O)C(F)F  O     1412
N#C[C-](CB(O)O)C(F)F  C     1454

### COC(=O)CCl

ion formed      atom  deprotonation enthalpy (kJ/mol)
COC(=O)[CH-]Cl  C     1515

### COCC1CCC(N)C1=O

ion formed           atom  deprotonation enthalpy (kJ/mol)
COC[C-]1CCC(N)C1=O   C     1485
COCC1CC[C-](N)C1=O   C     1511
COCC1CCC([NH-])C1=O  N     1581

### CS(=O)(=O)C=CP

ion formed           atom  deprotonation enthalpy (kJ/mol)
[CH2-]S(=O)(=O)C=CP  C     1505

### CP(C)C1CC1C#N

ion formed        atom  deprotonation enthalpy (kJ/mol)
CP(C)C1C[C-]1C#N  C     1554

### NCCPc1ccncc1

ion formed        atom  deprotonation enthalpy (kJ/mol)
[NH-]CCPc1ccncc1  N     1580

### OCCC(O)c1nc(Cl)co1

ion formed             atom  deprotonation enthalpy (kJ/mol)
[O-]C(CCO)c1nc(Cl)co1  O     1461

### CC(=O)CSCCc1ccccc1

ion formed               atom  deprotonation enthalpy (kJ/mol)
CC(=O)[CH-]SCCc1ccccc1   C     1482
[CH2-]C(=O)CSCCc1ccccc1  C     1494

### COC(=O)CCC(C)N

ion formed          atom  deprotonation enthalpy (kJ/mol)
COC(=O)[CH-]CC(C)N  C     1535
COC(=O)CCC(C)[NH-]  N     1629